Tautomeric equilibria (calculated, isolated molecules, 298.15 K, ±0.6 kcal/mol):

tautomer A,tautomer B,ΔH (A to B) (kcal/mol),ΔG (A to B) (kcal/mol)
CC(=O)Nc1oc(C=O)cc1Br,C=C(O)N=C1OC(C=O)=CC1Br,29.1,29.4
CC(=O)Nc1oc(C=O)cc1Br,CC(O)=Nc1oc(C=O)cc1Br,4.8,5.0
CC(=O)Nc1oc(C=O)cc1Br,CC(=O)N=C1OC(=CO)C=C1Br,11.5,11.2
CC(=O)Nc1oc(C=O)cc1Br,CC(=O)N=C1OC(C=O)C=C1Br,12.7,11.7
CC(=O)Nc1oc(Cc2ccccc2)cc1Cl,CC(O)=Nc1oc(Cc2ccccc2)cc1Cl,7.0,7.6
CC(=O)Nc1oc(Cc2ccccc2)cc1Cl,CC(=O)N=C1OC(Cc2ccccc2)=CC1Cl,8.5,8.4
CC(=O)Nc1oc(Cc2ccccc2)cc1Cl,C=C(O)N=C1OC(Cc2ccccc2)=CC1Cl,26.4,26.9
CC(=O)Nc1oc(Cc2ccccc2)cc1Cl,C=C(O)Nc1oc(Cc2ccccc2)cc1Cl,23.8,24.2
CC(=O)Nc1oc(O)cc1N(C)C,C=C(O)N=C1OC(=O)CC1N(C)C,6.2,7.1
CC(=O)Nc1oc(O)cc1N(C)C,CC(=O)NC1=C(N(C)C)CC(=O)O1,-10.7,-10.7
CC(=O)Nc1oc(O)cc1N(C)C,C=C(O)N=C1OC(O)=CC1N(C)C,26.4,27.1
CC(=O)Nc1oc(O)cc1N(C)C,CC(=O)N=C1OC(=O)CC1N(C)C,-12.0,-11.6
CC(=O)Nc1oc(S(C)(=O)=O)cc1F,CC(=O)N=C1OC(S(C)(=O)=O)=CC1F,10.7,10.5
CC(=O)Nc1oc(S(C)(=O)=O)cc1F,C=C(O)N=C1OC(S(C)(=O)=O)=CC1F,27.7,28.4
CC(=O)Nc1oc(S(C)(=O)=O)cc1F,CC(O)=Nc1oc(S(C)(=O)=O)cc1F,5.8,6.3
CC(=O)Nc1oc(S(C)(=O)=O)cc1F,C=C(O)Nc1oc(S(C)(=O)=O)cc1F,22.9,23.1
CC(=O)Nc1occc1-c1ccccc1,C=C(O)N=C1OC=CC1c1ccccc1,31.9,32.2
CC(=O)Nc1occc1-c1ccccc1,CC(=O)N=C1OC=CC1c1ccccc1,15.2,14.7
CC(=O)Nc1occc1-c1ccccc1,CC(O)=Nc1occc1-c1ccccc1,6.6,7.0
CC(=O)Nc1occc1-c1ccccc1,C=C(O)Nc1occc1-c1ccccc1,23.4,23.6
CC(=O)Oc1cc(C(=O)O)oc1C=O,C=C(O)Oc1cc(C(=O)O)oc1C=O,24.5,25.5
CC(=O)Oc1cc(C(F)(F)F)oc1C(C)=O,C=C(O)Oc1cc(C(F)(F)F)oc1C(C)=O,24.1,25.1
CC(=O)Oc1cc(C(F)(F)F)oc1C(C)=O,C=C(O)c1oc(C(F)(F)F)cc1OC(C)=O,12.7,12.8
CC(=O)Oc1cc(C(F)(F)F)oc1C(C)=O,C=C(O)Oc1cc(C(F)(F)F)oc1C(=C)O,37.8,38.4
CC(=O)Oc1cc(C=O)c(C=O)o1,C=C(O)Oc1cc(C=O)c(C=O)o1,25.9,26.4
CC(=O)Oc1cc(CO)co1,C=C(O)Oc1cc(CO)co1,24.7,25.0
CC(=O)Oc1cc(F)c(C(=O)O)o1,C=C(O)Oc1cc(F)c(C(=O)O)o1,26.3,26.6
CC(=O)Oc1cc(F)oc1C,C=C(O)Oc1cc(F)oc1C,24.1,24.6
CC(=O)Oc1cc(N)c(O)o1,CC(=O)OC1=CC(N)C(=O)O1,-11.8,-11.5
CC(=O)Oc1cc(N)c(O)o1,C=C(O)OC1=CC(N)C(=O)O1,13.6,14.3
CC(=O)Oc1cc(N)c(O)o1,C=C(O)Oc1cc(N)c(O)o1,26.6,27.1